## Enthalpies of isomers, calculated (gas phase, 298.15 K, from a machine-learned potential, ±1.3 kJ/mol)

### C11H18O2Si

isomer: relative enthalpy (kJ/mol)
C=C/C=C(/CC(C)=O)C(=O)[Si](C)(C)C: 9
C=C/C=C(\CC(C)=O)C(=O)[Si](C)(C)C: 0

### C5H10BrClO

OC[C@H](Br)CCCCl: 0
COCC[C@H](Br)CCl: 45